## Conformers (computed, gas phase, atoms numbered as in the SMILES, hydrogens last, from a machine-learned potential, ±0.004 eV)

### CCc1cccc(CC(=O)O)c1

| conformer | shape | relative energy (eV) |
| --- | --- | --- |
| 1 | C1-C2-C3-C4 92°; C6-C7-C8-C9 -98°; C7-C8-C9-O10 -94°; C8-C9-O11-H23 -176° | 0.000 |
| 2 | C1-C2-C3-C4 91°; C6-C7-C8-C9 83°; C7-C8-C9-O10 -96°; C8-C9-O11-H23 -177° | 0.004 |
| 3 | C1-C2-C3-C4 91°; C6-C7-C8-C9 87°; C7-C8-C9-O10 98°; C8-C9-O11-H23 177° | 0.005 |
| 4 | C1-C2-C3-C4 -92°; C6-C7-C8-C9 -110°; C7-C8-C9-O10 -8°; C8-C9-O11-H23 179° | 0.021 |
| 5 | C1-C2-C3-C4 91°; C6-C7-C8-C9 102°; C7-C8-C9-O10 5°; C8-C9-O11-H23 -179° | 0.022 |

### COc1cc(C(C)(C)C)cc(C(C)(C)C)c1

| conformer | shape | relative energy (eV) |
| --- | --- | --- |
| 1 | C1-O2-C3-C4 180°; C4-C5-C6-C7 0°; C10-C11-C12-C13 0° | 0.000 |
| 2 | C1-O2-C3-C4 -180°; C4-C5-C6-C7 0°; C10-C11-C12-C13 179° | 0.010 |

### CS[C@@](C)(O)C#N

| conformer | shape | relative energy (eV) |
| --- | --- | --- |
| 1 | C1-S2-C3-C4 174°; S2-C3-O5-H14 -52° | 0.000 |
| 2 | C1-S2-C3-C4 -58°; S2-C3-O5-H14 52° | 0.033 |
| 3 | C1-S2-C3-C4 75°; S2-C3-O5-H14 57° | 0.041 |
| 4 | C1-S2-C3-C4 178°; S2-C3-O5-H14 174° | 0.054 |
| 5 | C1-S2-C3-C4 68°; S2-C3-O5-H14 -173° | 0.168 |

### N#CCOc1cccc(Cc2ccco2)c1

| conformer | shape | relative energy (eV) |
| --- | --- | --- |
| 1 | C2-C3-O4-C5 73°; C3-O4-C5-C6 176°; C8-C9-C10-C11 -92°; C9-C10-C11-C12 1° | 0.000 |
| 2 | C2-C3-O4-C5 73°; C3-O4-C5-C6 -2°; C8-C9-C10-C11 83°; C9-C10-C11-C12 2° | 0.008 |
| 3 | C2-C3-O4-C5 177°; C3-O4-C5-C6 -177°; C8-C9-C10-C11 149°; C9-C10-C11-C12 111° | 0.025 |
| 4 | C2-C3-O4-C5 179°; C3-O4-C5-C6 -179°; C8-C9-C10-C11 140°; C9-C10-C11-C12 111° | 0.027 |
| 5 | C2-C3-O4-C5 178°; C3-O4-C5-C6 180°; C8-C9-C10-C11 91°; C9-C10-C11-C12 -3° | 0.036 |

### C[C@@H](/C=N/O)c1cccc2c1c(F)cc1ccccc12

| conformer | shape | relative energy (eV) |
| --- | --- | --- |
| 1 | C1-C2-C3-N4 3°; C3-N4-O5-H26 179°; C1-C2-C6-C7 -27° | 0.000 |
| 2 | C1-C2-C3-N4 -126°; C3-N4-O5-H26 -179°; C1-C2-C6-C7 -100° | 0.005 |
| 3 | C1-C2-C3-N4 115°; C3-N4-O5-H26 -179°; C1-C2-C6-C7 -15° | 0.009 |

### C[C@@H](/C=N\O)c1cccc2c1c(F)cc1ccccc12

| conformer | shape | relative energy (eV) |
| --- | --- | --- |
| 1 | C1-C2-C3-N4 -161°; C3-N4-O5-H26 179°; C1-C2-C6-C7 -95° | 0.000 |
| 2 | C1-C2-C3-N4 -80°; C3-N4-O5-H26 -178°; C1-C2-C6-C7 -16° | 0.001 |
| 3 | C1-C2-C3-N4 -159°; C3-N4-O5-H26 180°; C1-C2-C6-C7 108° | 0.045 |
| 4 | C1-C2-C3-N4 -74°; C3-N4-O5-H26 -178°; C1-C2-C6-C7 110° | 0.053 |